## Reaction energies, computed (gas phase, 298.15 K, ±0.5 to 1.1 kcal/mol)

reaction: type | heat of reaction (kcal/mol)
O=[N+]([O-])C(O)S + ClCl → O=[N+]([O-])C(O)(S)Cl + Cl: chlorination of a saturated carbon | -25.7
CSc1ccc(C(=O)O)s1 + ClCl → O=C(O)c1ccc(SCCl)s1 + Cl: chlorination of a saturated carbon | -26.8
CCCC(CCCc1ccccc1)OC + ClCl → CCCC(OC)C(Cl)CCc1ccccc1 + Cl: chlorination of a saturated carbon | -33.0
c1cncc(CNc2ccc3c4c(ncc3c2)NCC4)c1 + ClCl → ClC1CNc2ncc3cc(NCc4cccnc4)ccc3c21 + Cl: chlorination of a saturated carbon | -30.0
C=CC1C=C(C(N)=O)C1 + BrBr → NC(=O)C1=CC(C(Br)CBr)C1: addition of bromine to the C=C bond | -29.4
Sc1cc(Cl)ccn1 + O[N+](=O)[O-] → O=[N+]([O-])c1cc(Cl)cc(S)n1 + O: nitration of the aromatic ring with nitric acid | -26.9